# Calculated conformers (gas phase, atoms numbered as in the SMILES, hydrogens last, from a machine-learned potential, ±0.004 eV)

## O=C(O[C@H]1C[C@]2(CCCO)[C@H](F)CC[C@H]12)c1cc(F)n[nH]1

conformer	shape	relative energy (eV)
1	O1-C2-O3-C4 -1°; C2-O3-C4-C5 -175°; C5-C6-C7-C8 -60°; C6-C7-C8-C9 -177°; C7-C8-C9-O10 63°	0.000
2	O1-C2-O3-C4 1°; C2-O3-C4-C5 78°; C5-C6-C7-C8 -71°; C6-C7-C8-C9 177°; C7-C8-C9-O10 180°	0.011
3	O1-C2-O3-C4 0°; C2-O3-C4-C5 -175°; C5-C6-C7-C8 -61°; C6-C7-C8-C9 176°; C7-C8-C9-O10 65°	0.013
4	O1-C2-O3-C4 -8°; C2-O3-C4-C5 -175°; C5-C6-C7-C8 54°; C6-C7-C8-C9 -81°; C7-C8-C9-O10 108°; hydrogen bond N21-H···O10 1.90 Å	0.014
5	O1-C2-O3-C4 -1°; C2-O3-C4-C5 -176°; C5-C6-C7-C8 -80°; C6-C7-C8-C9 63°; C7-C8-C9-O10 174°	0.028

## O=C(O[C@H]1C[C@]2(CCCO)[C@@H](F)CC[C@H]12)c1cc(F)n[nH]1

conformer	shape	relative energy (eV)
1	O1-C2-O3-C4 0°; C2-O3-C4-C5 -177°; C5-C6-C7-C8 -64°; C6-C7-C8-C9 -73°; C7-C8-C9-O10 -57°	0.000
2	O1-C2-O3-C4 -1°; C2-O3-C4-C5 -176°; C5-C6-C7-C8 -72°; C6-C7-C8-C9 172°; C7-C8-C9-O10 -63°	0.013
3	O1-C2-O3-C4 -2°; C2-O3-C4-C5 -177°; C5-C6-C7-C8 -71°; C6-C7-C8-C9 170°; C7-C8-C9-O10 -64°	0.023
4	O1-C2-O3-C4 -3°; C2-O3-C4-C5 -175°; C5-C6-C7-C8 -72°; C6-C7-C8-C9 170°; C7-C8-C9-O10 -65°	0.024
5	O1-C2-O3-C4 1°; C2-O3-C4-C5 77°; C5-C6-C7-C8 -72°; C6-C7-C8-C9 177°; C7-C8-C9-O10 58°	0.067

## O=C(O[C@H]1C[C@H]2CC[C@H]2N1)c1ccccc1

conformer	shape	relative energy (eV)
1	O1-C2-O3-C4 0°; C2-O3-C4-C5 82°; O1-C2-C11-C12 -177°	0.000
2	O1-C2-O3-C4 1°; C2-O3-C4-C5 80°; O1-C2-C11-C12 179°	0.097
3	O1-C2-O3-C4 0°; C2-O3-C4-C5 174°; O1-C2-C11-C12 179°	0.116
4	O1-C2-O3-C4 -2°; C2-O3-C4-C5 174°; O1-C2-C11-C12 -3°	0.117

## O=C(O[C@H]1C[C@H]2CC[C@@H]2N1)c1ccccc1

conformer	shape	relative energy (eV)
1	O1-C2-O3-C4 2°; C2-O3-C4-C5 172°; O1-C2-C11-C12 179°	0.000
2	O1-C2-O3-C4 -2°; C2-O3-C4-C5 76°; O1-C2-C11-C12 3°	0.021
3	O1-C2-O3-C4 -5°; C2-O3-C4-C5 163°; O1-C2-C11-C12 1°	0.078
4	O1-C2-O3-C4 -1°; C2-O3-C4-C5 75°; O1-C2-C11-C12 -2°	0.100